## Computed bonds broken and formed (isolated molecules, 298.15 K, bond dissociation enthalpies in kJ/mol, ±2 kJ/mol)

CC(=O)Cc1ccc(C)cc1 + CCl (chloromethane) → CCc1ccc(CC(C)=O)cc1 + Cl (hydrogen chloride); broken C-H in CC(=O)Cc1ccc(C)cc1 374.3, C-Cl in CCl (chloromethane) 349.7; formed C-C in CCc1ccc(CC(C)=O)cc1 323.8, H-Cl in Cl (hydrogen chloride) 431.1; ΔH 724.0 - 754.9 = -30.9 kJ/mol

CS(=O)(=O)c1ccc2cccc(C(N)=O)c2c1 + N (ammonia) → CS(=O)(=O)c1ccc2cccc(N)c2c1 + NC=O (formamide); broken C-C in CS(=O)(=O)c1ccc2cccc(C(N)=O)c2c1 416.4, N-H in N (ammonia) 448.6; formed C-N in CS(=O)(=O)c1ccc2cccc(N)c2c1 440.6, C-H in NC=O (formamide) 392.6; ΔH 865.0 - 833.2 = 31.8 kJ/mol

C#Cc1ccc(C(C)(C)C)nn1 + BrBr (bromine) → CC(C)(C)c1ccc(Br)nn1 + C#CBr (bromoacetylene); broken C-C in C#Cc1ccc(C(C)(C)C)nn1 562.5, Br-Br in BrBr (bromine) 192.5; formed C-Br in CC(C)(C)c1ccc(Br)nn1 326.2, C-Br in C#CBr (bromoacetylene) 398.6; ΔH 755.0 - 724.8 = 30.2 kJ/mol

[N-]=[N+]=NCCCCl + Cl (hydrogen chloride) → [N-]=[N+]=NCC(Cl)CCl + [H][H] (hydrogen); broken C-H in [N-]=[N+]=NCCCCl 418.0, Cl-H in Cl (hydrogen chloride) 431.1; formed C-Cl in [N-]=[N+]=NCC(Cl)CCl 348.0, H-H in [H][H] (hydrogen) 435.4; ΔH 849.1 - 783.4 = 65.7 kJ/mol

CCCCCOC(C)=O + Cl (hydrogen chloride) → CC(=O)OCCCCl + CC (ethane); broken C-C in CCCCCOC(C)=O 370.8, Cl-H in Cl (hydrogen chloride) 431.1; formed C-Cl in CC(=O)OCCCCl 356.9, C-H in CC (ethane) 422.8; ΔH 801.9 - 779.7 = 22.2 kJ/mol